# Conformers (computed, gas phase, atoms numbered as in the SMILES, hydrogens last, from a machine-learned potential, ±0.4 kJ/mol)

## CC(=O)C/C=C\C(=O)CC(C)C

conformer: shape | relative energy (kJ/mol)
- 1: C1-C2-C4-C5 157°; C2-C4-C5-C6 -61°; C5-C6-C7-O8 -9°; C6-C7-C9-C10 -68°; C7-C9-C10-C11 -59° | 0.0
- 2: C1-C2-C4-C5 157°; C2-C4-C5-C6 -65°; C5-C6-C7-O8 -3°; C6-C7-C9-C10 -167°; C7-C9-C10-C11 -168° | 1.3
- 3: C1-C2-C4-C5 156°; C2-C4-C5-C6 -72°; C5-C6-C7-O8 6°; C6-C7-C9-C10 174°; C7-C9-C10-C11 168° | 1.6
- 4: C1-C2-C4-C5 84°; C2-C4-C5-C6 -105°; C5-C6-C7-O8 18°; C6-C7-C9-C10 171°; C7-C9-C10-C11 -69° | 3.0
- 5: C1-C2-C4-C5 154°; C2-C4-C5-C6 -75°; C5-C6-C7-O8 11°; C6-C7-C9-C10 68°; C7-C9-C10-C11 59° | 3.1

## C#Cc1cnc2nc(C(C)C)n(CC[C@H]3CCCC[C@@H]3C=C)c2c1

- 1: N7-C8-C9-C10 -28°; C8-N12-C13-C14 -113°; N12-C13-C14-C15 73°; C13-C14-C15-C16 -69°; C19-C20-C21-C22 -98°; C14 on C15 equatorial; C21 on C20 equatorial | 0.0
- 2: N7-C8-C9-C10 91°; C8-N12-C13-C14 -97°; N12-C13-C14-C15 66°; C13-C14-C15-C16 78°; C19-C20-C21-C22 -112° | 4.5
- 3: N7-C8-C9-C10 -27°; C8-N12-C13-C14 -104°; N12-C13-C14-C15 68°; C13-C14-C15-C16 75°; C19-C20-C21-C22 113° | 11.3
- 4: N7-C8-C9-C10 36°; C8-N12-C13-C14 98°; N12-C13-C14-C15 -54°; C13-C14-C15-C16 92°; C19-C20-C21-C22 -120° | 13.3
- 5: N7-C8-C9-C10 -30°; C8-N12-C13-C14 -86°; N12-C13-C14-C15 -179°; C13-C14-C15-C16 61°; C19-C20-C21-C22 115° | 13.5

## CC(C)[C@]12CCN[C@H]1CSCC[C@H]2S(N)(=O)=O

- 1: C1-C2-C4-C5 180°; C12-C13-S14-N15 -159°; C13-S14-N15-H38 -115° | 0.0
- 2: C1-C2-C4-C5 -175°; C12-C13-S14-N15 61°; C13-S14-N15-H38 -126° | 5.7
- 3: C1-C2-C4-C5 179°; C12-C13-S14-N15 81°; C13-S14-N15-H38 120° | 7.5
- 4: C1-C2-C4-C5 -47°; C12-C13-S14-N15 -44°; C13-S14-N15-H38 117° | 8.4
- 5: C1-C2-C4-C5 170°; C12-C13-S14-N15 178°; C13-S14-N15-H38 -122° | 12.9

## CC(C)[C@]12CCN[C@H]1CSCC[C@@H]2S(N)(=O)=O

- 1: C1-C2-C4-C5 -176°; C12-C13-S14-N15 62°; C13-S14-N15-H38 -126° | 0.0
- 2: C1-C2-C4-C5 -55°; C12-C13-S14-N15 57°; C13-S14-N15-H38 118° | 0.1
- 3: C1-C2-C4-C5 -58°; C12-C13-S14-N15 152°; C13-S14-N15-H38 -114° | 5.9
- 4: C1-C2-C4-C5 176°; C12-C13-S14-N15 -54°; C13-S14-N15-H38 -118° | 8.7
- 5: C1-C2-C4-C5 61°; C12-C13-S14-N15 132°; C13-S14-N15-H38 -122° | 11.4

## O=[N+]([O-])CC(CO)CO

- 1: O1-N2-C4-C5 -76°; N2-C4-C5-C6 169°; C4-C5-C6-O7 49°; C5-C6-O7-H15 55°; C4-C5-C8-O9 -67°; hydrogen bond O7-H···O9 2.02 Å | 0.0
- 2: O1-N2-C4-C5 152°; N2-C4-C5-C6 170°; C4-C5-C6-O7 63°; C5-C6-O7-H15 179°; C4-C5-C8-O9 -50°; hydrogen bond O9-H···O7 2.05 Å | 4.4
- 3: O1-N2-C4-C5 -62°; N2-C4-C5-C6 -64°; C4-C5-C6-O7 62°; C5-C6-O7-H15 61°; C4-C5-C8-O9 -82°; hydrogen bond O7-H···O9 2.06 Å; hydrogen bond O9-H···O1 1.93 Å | 4.8
- 4: O1-N2-C4-C5 84°; N2-C4-C5-C6 -63°; C4-C5-C6-O7 80°; C5-C6-O7-H15 -79°; C4-C5-C8-O9 62°; hydrogen bond O7-H···O1 2.06 Å | 6.3
- 5: O1-N2-C4-C5 -67°; N2-C4-C5-C6 172°; C4-C5-C6-O7 56°; C5-C6-O7-H15 170°; C4-C5-C8-O9 176° | 8.0

## CC(=O)O[C@H]1NC(=O)[C@H]1C

- 1: C1-C2-O4-C5 178°; C2-O4-C5-N6 69° | 0.0
- 2: C1-C2-O4-C5 177°; C2-O4-C5-N6 69° | 0.1
- 3: C1-C2-O4-C5 -179°; C2-O4-C5-N6 178° | 4.7